# Bond lengths and angles of CN(C)C[C@@H](O[C@H]1CCc2nsnc2O1)OC(F)(F)F, calculated (isolated molecules, atoms numbered as in the SMILES, hydrogens last)

{"bond": "C1-N2", "length_angstrom": 1.453}
{"bond": "N2-C3", "length_angstrom": 1.452}
{"bond": "N2-C4", "length_angstrom": 1.447}
{"bond": "C4-C5", "length_angstrom": 1.520}
{"bond": "C5-O6", "length_angstrom": 1.396}
{"bond": "O6-C7", "length_angstrom": 1.403}
{"bond": "C7-C8", "length_angstrom": 1.516}
{"bond": "C8-C9", "length_angstrom": 1.529}
{"bond": "C9-C10", "length_angstrom": 1.492}
{"bond": "C10:N11", "length_angstrom": 1.315}
{"bond": "N11:S12", "length_angstrom": 1.636}
{"bond": "S12:N13", "length_angstrom": 1.635}
{"bond": "N13:C14", "length_angstrom": 1.308}
{"bond": "C14-O15", "length_angstrom": 1.349}
{"bond": "C5-O16", "length_angstrom": 1.433}
{"bond": "O16-C17", "length_angstrom": 1.344}
{"bond": "C17-F18", "length_angstrom": 1.335}
{"bond": "C17-F19", "length_angstrom": 1.336}
{"bond": "C17-F20", "length_angstrom": 1.320}
{"bond": "O15-C7", "length_angstrom": 1.426}
{"bond": "C14:C10", "length_angstrom": 1.428}
{"bond": "C1-H21", "length_angstrom": 1.088}
{"bond": "C1-H22", "length_angstrom": 1.089}
{"bond": "C1-H23", "length_angstrom": 1.101}
{"bond": "C3-H24", "length_angstrom": 1.088}
{"bond": "C3-H25", "length_angstrom": 1.089}
{"bond": "C3-H26", "length_angstrom": 1.102}
{"bond": "C4-H27", "length_angstrom": 1.103}
{"bond": "C4-H28", "length_angstrom": 1.088}
{"bond": "C5-H29", "length_angstrom": 1.088}
{"bond": "C7-H30", "length_angstrom": 1.087}
{"bond": "C8-H31", "length_angstrom": 1.088}
{"bond": "C8-H32", "length_angstrom": 1.090}
{"bond": "C9-H33", "length_angstrom": 1.088}
{"bond": "C9-H34", "length_angstrom": 1.090}

{"angle": "C1-N2-C3", "value_degrees": 110.4}
{"angle": "C1-N2-C4", "value_degrees": 109.6}
{"angle": "C3-N2-C4", "value_degrees": 112.0}
{"angle": "N2-C4-C5", "value_degrees": 112.4}
{"angle": "C4-C5-O6", "value_degrees": 115.5}
{"angle": "C4-C5-O16", "value_degrees": 105.0}
{"angle": "O6-C5-O16", "value_degrees": 111.6}
{"angle": "C5-O6-C7", "value_degrees": 118.7}
{"angle": "O6-C7-C8", "value_degrees": 106.0}
{"angle": "O6-C7-O15", "value_degrees": 112.2}
{"angle": "C8-C7-O15", "value_degrees": 112.1}
{"angle": "C7-C8-C9", "value_degrees": 110.5}
{"angle": "C8-C9-C10", "value_degrees": 107.7}
{"angle": "C9-C10-N11", "value_degrees": 125.9}